A distorted molecule: computed positions (Å) and forces (kJ/mol/Å, ±0.9); atoms in the order of the SMILES, hydrogens last

## O/C=C/c1cccc(C(F)F)c1

Energy above the relaxed shape: 575.8 kJ/mol

{"atoms": ["O", "C", "C", "C", "C", "C", "C", "C", "C", "F", "F", "C", "H", "H", "H", "H", "H", "H", "H", "H"],
 "positions": [[3.592, 2.02, 1.107], [2.761, 1.513, 0.576], [1.623, 1.019, 0.977], [0.703, 0.04, 0.161], [1.19, -0.542, -0.914], [0.096, -1.293, -1.758], [-1.289, -1.324, -1.372], [-1.587, -0.554, -0.136], [-3.11, -0.645, 0.307], [-3.813, -0.807, -0.835], [-3.457, 0.423, 0.96], [-0.618, 0.049, 0.566], [3.267, 2.263, 2.137], [3.131, 1.117, -0.357], [1.276, 1.218, 2.016], [2.038, -0.525, -1.269], [0.463, -1.62, -2.552], [-2.006, -1.776, -1.896], [-3.38, -1.557, 1.063], [-0.944, 0.744, 1.531]],
 "forces": [[1342.6, 1135.5, 1426.6], [-1193.0, -1045.4, -1063.2], [-385.5, -197.8, 91.5], [268.9, 421.6, 333.4], [-1165.3, -367.0, -88.9], [-222.3, 436.1, 849.7], [571.1, 325.0, 324.6], [-252.9, -289.1, -194.7], [236.2, -325.3, 76.3], [-67.4, 27.8, 22.0], [-90.4, 196.7, 55.3], [-165.6, 218.2, 309.6], [146.2, -64.9, -342.4], [-37.7, 10.5, -114.3], [23.3, 2.1, -64.4], [817.9, 24.3, -305.1], [241.7, -322.7, -674.9], [-245.0, -159.0, -190.1], [82.8, 169.8, -200.6], [94.6, -196.5, -250.2]]}